Tautomers (computed, gas phase, 298.15 K, ±0.3 to 1 kcal/mol):

tautomer A	tautomer B	ΔH (A to B) (kcal/mol)	ΔG (A to B) (kcal/mol)
CC(=NO)C(F)(F)F	CC(N=O)C(F)(F)F	15.3	15.4
NC(=O)c1cc(C2CC2)nc(C(=O)O)n1	N=C(O)c1cc(C2CC2)nc(C(=O)O)n1	15.5	15.7
CC(=O)C1CCC(C2CC2)C1	C=C(O)C1CCC(C2CC2)C1	12.5	13.0
CC(=O)C1CCC(C2CC2)C1	CC(O)=C1CCC(C2CC2)C1	8.8	8.9
COCC=CCC(=O)O	COCC=CC=C(O)O	17.5	18.9
CC(=O)Nc1ccc(Oc2nc[nH]n2)nc1C(=O)Oc1nnns1	CC(=O)Nc1ccc(Oc2nnc[nH]2)nc1C(=O)Oc1nnns1	9.1	8.8
CC(=O)Nc1ccc(Oc2nc[nH]n2)nc1C(=O)Oc1nnns1	C=C(O)Nc1ccc(Oc2nnc[nH]2)nc1C(=O)Oc1nnns1	30.1	30.9
CC(=O)Nc1ccc(Oc2nc[nH]n2)nc1C(=O)Oc1nnns1	C=C(O)Nc1ccc(Oc2ncn[nH]2)nc1C(=O)Oc1nnns1	27.5	27.9
CC(=O)Nc1ccc(Oc2nc[nH]n2)nc1C(=O)Oc1nnns1	CC(=O)Nc1ccc(Oc2ncn[nH]2)nc1C(=O)Oc1nnns1	2.3	2.1
O=C(Cc1ccccc1)OCc1ccccc1	OC(=Cc1ccccc1)OCc1ccccc1	23.0	22.6
O=C=CCB(O)O	OC#CCB(O)O	27.5	26.5
COC(=O)CC(C)Cl	COC(O)=CC(C)Cl	24.5	24.5